Electron affinities of radicals (calculated, isolated molecules, 298.15 K, ±0.5 kcal/mol)

{"radical": "[NH]Cc1cccc(C(=O)CN)c1", "anion": "[NH-]Cc1cccc(C(=O)CN)c1", "electron_affinity_kcal_per_mol": 30.5}
{"radical": "N[CH]C(=O)c1cccc(C2CC2)c1", "anion": "N[CH-]C(=O)c1cccc(C2CC2)c1", "electron_affinity_kcal_per_mol": 31.8}
{"radical": "[NH]CC(=O)c1cccc(C2CC2)c1", "anion": "[NH-]CC(=O)c1cccc(C2CC2)c1", "electron_affinity_kcal_per_mol": 33.5}
{"radical": "N[CH]C(=O)c1cccc(CN)c1", "anion": "N[CH-]C(=O)c1cccc(CN)c1", "electron_affinity_kcal_per_mol": 33.5}
{"radical": "[NH]CC(=O)c1cccc(CN)c1", "anion": "[NH-]CC(=O)c1cccc(CN)c1", "electron_affinity_kcal_per_mol": 34.5}
{"radical": "N[CH]C(=O)c1cccc(C=O)c1", "anion": "N[CH-]C(=O)c1cccc(C=O)c1", "electron_affinity_kcal_per_mol": 38.1}
{"radical": "[NH]CC(=O)c1cccc(C=O)c1", "anion": "[NH-]CC(=O)c1cccc(C=O)c1", "electron_affinity_kcal_per_mol": 42.7}